# Electron affinities of radicals, computed (gas phase, 298.15 K, ±0.7 kcal/mol)

radical: anion | electron affinity (kcal/mol)
- CSC1=CN=C(NC(=O)c2nnncc2CN)[N]1: CSc1cnc(NC(=O)c2nnncc2CN)[n-]1 | 65.9
- CSc1cnccc1[N]C(=O)c1ccc2ccccc2c1: CSc1cnccc1[N-]C(=O)c1ccc2ccccc2c1 | 78.6
- CSc1cnc([N]C(=O)c2nnncc2CN)[nH]1: CSc1cnc([N-]C(=O)c2nnncc2CN)[nH]1 | 80.7